**Bond lengths and angles of c1cc(CCCn2ccnc2)c2ccncc2c1, computed (gas phase, atoms numbered as in the SMILES, hydrogens last)**

| bond | length (Å) |
| --- | --- |
| C1:C2 | 1.413 |
| C2:C3 | 1.376 |
| C3-C4 | 1.505 |
| C4-C5 | 1.533 |
| C5-C6 | 1.522 |
| C6-N7 | 1.451 |
| N7:C8 | 1.374 |
| C8:C9 | 1.369 |
| C9:N10 | 1.374 |
| N10:C11 | 1.314 |
| C3:C12 | 1.427 |
| C12:C13 | 1.417 |
| C13:C14 | 1.370 |
| C14:N15 | 1.360 |
| N15:C16 | 1.312 |
| C16:C17 | 1.418 |
| C17:C18 | 1.414 |
| C18:C1 | 1.369 |
| C11:N7 | 1.358 |
| C17:C12 | 1.415 |

| angle | value (degrees) |
| --- | --- |
| C2-C1-C18 | 120.1 |
| C1-C2-C3 | 122.1 |
| C2-C3-C4 | 120.6 |
| C2-C3-C12 | 118.4 |
| C4-C3-C12 | 121.0 |
| C3-C4-C5 | 113.3 |
| C4-C5-C6 | 113.7 |
| C5-C6-N7 | 112.5 |
| C6-N7-C8 | 127.0 |
| C6-N7-C11 | 126.5 |
| C8-N7-C11 | 106.4 |
| N7-C8-C9 | 105.7 |
| C8-C9-N10 | 110.5 |
| C9-N10-C11 | 104.7 |